Geometry (calculated, gas phase, Å, at the energy minimum):

C=C(C)[C@@H]1CC[C@H](N(C)C)C1, C10H19N

30
C=C(C)[C@@H]1CC[C@H](N(C)C)C1
H 0.60 0.11 2.49
H 0.34 -0.01 -3.11
C 1.13 0.71 -3.00
C 0.69 0.96 -0.56
C 1.42 1.28 -1.83
H 2.14 3.22 -1.27
H 3.31 1.94 -1.03
H -0.84 -1.81 3.03
H -1.29 0.30 -1.21
H 0.26 1.90 -0.19
H -2.35 -0.89 2.88
C 2.52 2.30 -1.70
H 2.30 -0.31 0.10
H 1.69 0.97 -3.89
H -1.33 0.52 1.22
H -3.31 -2.46 0.56
C 0.63 -0.35 1.51
C -0.44 -0.06 -0.64
H -2.34 -2.65 2.63
H 0.94 -1.39 1.64
C -0.75 -0.33 0.83
H -0.08 -0.98 -1.10
H 2.97 2.52 -2.67
C 1.59 0.39 0.55
H -3.38 -0.68 0.59
C -1.77 -1.73 2.47
N -1.50 -1.56 1.06
H -2.57 -1.53 -0.75
C -2.76 -1.55 0.33
H 2.17 1.16 1.06

Rotational constants (GHz): 2.444, 0.574, 0.490

O=C(Cc1ccccc1)/N=C/CO, C10H11NO2

24
O=C(Cc1ccccc1)/N=C/CO
H -0.08 -1.87 3.64
C 1.21 1.66 -0.22
O -2.76 0.31 -2.71
C 1.10 0.94 -1.55
C 0.18 -1.15 2.87
C -2.02 -0.84 -2.38
H 0.03 -1.36 -1.70
H 2.79 -0.22 0.92
H 0.53 2.51 -0.22
C -0.76 -0.24 2.42
N -0.23 0.68 -1.94
H -1.17 1.39 1.08
C -0.43 0.68 1.43
H -2.50 -1.39 -1.57
H -2.16 1.05 -2.59
O 2.05 0.63 -2.23
H 2.20 -1.85 2.67
C 1.46 -1.14 2.33
H -1.98 -1.52 -3.24
C 0.85 0.70 0.89
H -1.76 -0.24 2.84
H 2.24 2.01 -0.12
C 1.80 -0.22 1.34
C -0.62 -0.53 -1.97

Rotational constants (GHz): 1.133, 0.555, 0.435

C/N=C(\CC#N)CC(F)(F)F, C6H7F3N2

18
C/N=C(\CC#N)CC(F)(F)F
C 0.04 0.26 0.05
H -0.51 -1.57 -0.95
H 1.37 0.21 -1.64
C 2.25 -0.94 -0.11
H -1.72 0.31 2.18
F 1.71 -2.11 -0.51
N -2.34 0.52 -2.42
H -1.68 -1.03 0.24
C -1.76 -0.03 -1.59
H -2.30 1.23 0.78
F 3.48 -0.88 -0.64
C -0.99 -0.69 -0.53
C -1.52 1.18 1.55
N -0.18 1.10 0.98
F 2.38 -1.01 1.21
C 1.42 0.24 -0.55
H 1.95 1.14 -0.24
H -1.58 2.07 2.17

Rotational constants (GHz): 1.722, 0.676, 0.558

COC/C=C/C(=O)OCc1ccc(C)cc1, C13H16O3

32
COC/C=C/C(=O)OCc1ccc(C)cc1
H -1.08 3.25 0.74
H 1.47 5.65 -2.41
O -1.50 -0.29 -0.89
H -0.62 1.79 -1.91
C 2.43 -4.33 2.29
C -0.78 3.14 -0.29
H 1.62 -4.45 -0.30
H -2.40 -2.08 -1.04
H 0.73 -2.54 3.41
C 0.51 -2.70 2.37
O -1.78 0.84 1.05
O 0.12 4.09 -2.28
H -0.17 6.01 -3.00
H 0.90 4.94 -3.93
C 0.61 5.24 -2.93
C -0.84 -2.22 0.43
H 2.82 -3.78 3.14
C -1.97 -1.49 -0.24
C 1.01 -3.77 0.28
C -0.55 -2.03 1.77
C -0.90 1.96 -0.88
H 3.25 -4.50 1.59
C -0.05 -3.10 -0.31
H 2.10 -5.31 2.64
H -2.74 -1.22 0.48
H -1.02 5.15 -0.93
C -1.44 0.81 -0.11
H 0.61 4.74 -0.39
H -0.27 -3.26 -1.36
C 1.31 -3.58 1.63
C -0.25 4.36 -0.96
H -1.14 -1.33 2.35

Rotational constants (GHz): 1.048, 0.186, 0.179